Vibrations, calculated (isolated molecules, harmonic):

**COC(=O)CNS(=O)(=O)CC(C)C, C7H15NO4S**

Vibrational wavenumbers, cm⁻¹: 26, 29, 45, 69, 95, 127, 147, 164, 204, 224, 229, 250, 273, 302, 337, 353, 372, 411, 423, 499, 527, 557, 581, 626, 707, 790, 830, 860, 878, 917, 940, 978, 982, 1023, 1037, 1107, 1148, 1162, 1186, 1192, 1205, 1219, 1241, 1246, 1274, 1294, 1369, 1379, 1385, 1402, 1410, 1429, 1449, 1470, 1478, 1487, 1494, 1498, 1500, 1508, 1513, 1517, 1797, 3029, 3034, 3046, 3059, 3066, 3070, 3102, 3107, 3116, 3118, 3128, 3141, 3154, 3188, 3566
Zero-point energy: 611 kJ/mol
Entropy at 298.15 K (vibrations below 60 cm^-1 counted as 60): 519.4 J/(mol K)
Rotational constants (GHz): 0.994, 0.432, 0.353

**COC(=O)CNS(=O)(=O)CC=O, C5H9NO5S**

Vibrational wavenumbers, cm⁻¹: 35, 51, 68, 122, 137, 144, 160, 170, 229, 263, 263, 316, 342, 366, 478, 486, 532, 559, 616, 703, 707, 714, 788, 869, 912, 940, 1007, 1024, 1031, 1168, 1186, 1187, 1207, 1220, 1264, 1277, 1318, 1401, 1406, 1411, 1426, 1461, 1480, 1489, 1499, 1508, 1779, 1799, 2963, 3068, 3070, 3084, 3133, 3136, 3155, 3189, 3551
Zero-point energy: 412 kJ/mol
Entropy at 298.15 K (vibrations below 60 cm^-1 counted as 60): 475.3 J/(mol K)
Rotational constants (GHz): 1.424, 0.560, 0.472

**COC(=O)CNS(=O)(=O)CN, C4H10N2O4S**

Vibrational wavenumbers, cm⁻¹: 51, 67, 90, 137, 147, 169, 187, 226, 254, 270, 310, 355, 373, 408, 490, 509, 576, 584, 598, 699, 768, 842, 865, 918, 968, 1026, 1041, 1095, 1150, 1160, 1184, 1193, 1219, 1242, 1278, 1302, 1383, 1390, 1410, 1470, 1476, 1479, 1490, 1497, 1507, 1646, 1796, 3028, 3065, 3068, 3127, 3150, 3154, 3186, 3514, 3560, 3606
Zero-point energy: 435 kJ/mol
Entropy at 298.15 K (vibrations below 60 cm^-1 counted as 60): 455.8 J/(mol K)
Rotational constants (GHz): 2.021, 0.594, 0.561

**COC(=O)CNS(=O)(=O)CS, C4H9NO4S2**

Vibrational wavenumbers, cm⁻¹: 34, 42, 63, 126, 144, 162, 169, 215, 254, 273, 306, 326, 346, 370, 445, 521, 533, 555, 612, 701, 732, 763, 810, 858, 912, 999, 1022, 1027, 1154, 1168, 1186, 1202, 1220, 1253, 1264, 1272, 1394, 1403, 1425, 1461, 1476, 1485, 1498, 1508, 1800, 2706, 3071, 3080, 3092, 3135, 3155, 3175, 3188, 3580
Zero-point energy: 387 kJ/mol
Entropy at 298.15 K (vibrations below 60 cm^-1 counted as 60): 469.7 J/(mol K)
Rotational constants (GHz): 1.346, 0.546, 0.438